## Conformers of Oc1cccnc1Oc1ccccc1, computed (gas phase, atoms numbered as in the SMILES, hydrogens last, ±0.4 kJ/mol)

conformer	shape	energy above the lowest (kJ/mol)
1	H15-O1-C2-C3 -180°; N6-C7-O8-C9 -11°; C7-O8-C9-C10 -63°	0.00
2	H15-O1-C2-C3 180°; N6-C7-O8-C9 -10°; C7-O8-C9-C10 126°	0.11
3	H15-O1-C2-C3 1°; N6-C7-O8-C9 8°; C7-O8-C9-C10 -117°	18.83